## Computed electron affinities of radicals (isolated molecules, 298.15 K, ±0.5 kcal/mol)

| radical | anion | electron affinity (kcal/mol) |
| --- | --- | --- |
| CC(C)C1[CH]C(=O)C=CC1 | CC(C)C1[CH-]C(=O)C=CC1 | 39.3 |
| C=CCC1[CH]C(=O)C=CC1 | C=CCC1[CH-]C(=O)C=CC1 | 40.3 |
| C=C(C)C1[CH]C(=O)C=CC1 | C=C(C)C1[CH-]C(=O)C=CC1 | 42.0 |
| CC#CC1[CH]C(=O)C=CC1 | CC#CC1[CH-]C(=O)C=CC1 | 42.0 |
| [CH2]C(=O)NC1CC=CC(=O)C1 | [CH2-]C(=O)NC1CC=CC(=O)C1 | 43.0 |
| C#CCC1[CH]C(=O)C=CC1 | C#CCC1[CH-]C(=O)C=CC1 | 43.8 |
| C#CC1[CH]C(=O)C=CC1 | C#CC1[CH-]C(=O)C=CC1 | 44.4 |
| CC(=O)CC1[CH]C(=O)C=CC1 | CC(=O)CC1[CH-]C(=O)C=CC1 | 44.4 |
| CC(=O)[C]1CC=CC(=O)C1 | CC(=O)[C-]1CC=CC(=O)C1 | 44.7 |
| CC(=O)C1[CH]C(=O)C=CC1 | CC(=O)C1[CH-]C(=O)C=CC1 | 46.0 |
| CC(=O)NC1[CH]C(=O)C=CC1 | CC(=O)NC1[CH-]C(=O)C=CC1 | 48.0 |
| [CH2]C(=O)OC1CC=CC(=O)C1 | [CH2-]C(=O)OC1CC=CC(=O)C1 | 48.2 |
| CC(=O)[CH]C1CC=CC(=O)C1 | CC(=O)[CH-]C1CC=CC(=O)C1 | 51.1 |
| [CH2]C(=O)CC1CC=CC(=O)C1 | [CH2-]C(=O)CC1CC=CC(=O)C1 | 51.3 |
| CC(=O)OC1[CH]C(=O)C=CC1 | CC(=O)OC1[CH-]C(=O)C=CC1 | 52.0 |
| [CH2]C(=O)C1CC=CC(=O)C1 | [CH2-]C(=O)C1CC=CC(=O)C1 | 53.3 |
| O=C1C=CC=C[C]1c1ccc(F)cc1 | O=c1cccc[c-]1-c1ccc(F)cc1 | 59.4 |
| O=C[C]1C=CC=CC1=O | O=C[c-]1ccccc1=O | 67.3 |
| CC(=O)[N]C1CC=CC(=O)C1 | CC(=O)[N-]C1CC=CC(=O)C1 | 71.7 |
| [C]#CC1CC=CC(=O)C1 | [C-]#CC1CC=CC(=O)C1 | 75.0 |
| [C]#CCC1CC=CC(=O)C1 | [C-]#CCC1CC=CC(=O)C1 | 75.3 |